One bond to hydrogen stretched or pressed, computed positions (bohr) and forces (hartree/bohr, ±0.00018). Atoms in the order of the SMILES, hydrogens last

molecule,bond,relaxed length (bohr),length (bohr),"force on H, away from its neighbour (hartree/bohr)",energy above the relaxed shape (hartree)
O=P(O)(O)CO,O3–H7,1.817,1.599,0.1748,0.0166
CO/C(CCC(C)=O)=N\CN(C)C,C12–H26,2.060,2.678,-0.0864,0.0362
CC(=O)O/N=C\C1CCC1,C8–H16,2.051,1.887,0.0737,0.0055
OC[C@@H]1CC[C@H]1C(F)(F)F,C4–H16,2.056,2.466,-0.0777,0.0196

O=P(O)(O)CO

atom x y z Fx Fy Fz
O1 -0.459 -2.985 1.513 -0.0010 0.0007 0.0000
P2 -0.756 -0.309 0.888 0.0032 0.0007 -0.0028
O3 -3.522 0.731 0.462 0.1161 0.0530 -0.1150
O4 0.333 1.537 2.991 -0.0004 -0.0002 0.0001
C5 0.745 0.531 -2.046 0.0000 -0.0002 0.0004
O6 3.224 -0.474 -2.050 0.0003 0.0001 -0.0001
H7 -4.571 0.216 1.553 -0.1177 -0.0541 0.1175
H8 1.559 0.684 4.026 -0.0002 0.0001 -0.0002
H9 -0.399 -0.190 -3.608 -0.0002 0.0000 0.0000
H10 0.894 2.572 -2.232 -0.0001 0.0000 0.0000
H11 3.094 -2.242 -1.645 0.0000 -0.0001 0.0000

CO/C(CCC(C)=O)=N\CN(C)C

atom x y z Fx Fy Fz
C1 2.806 -2.386 6.074 -0.0001 -0.0006 -0.0004
O2 0.788 -2.222 4.305 0.0001 -0.0001 0.0001
C3 1.259 -1.340 1.934 -0.0012 0.0003 -0.0005
C4 3.956 -0.890 1.166 0.0001 0.0003 -0.0003
C5 4.110 0.126 -1.508 0.0005 0.0000 0.0001
C6 3.011 2.767 -1.705 0.0004 -0.0003 -0.0003
C7 1.907 3.486 -4.220 -0.0001 0.0005 0.0001
O8 3.103 4.223 0.058 -0.0002 0.0004 0.0004
N9 -0.550 -0.941 0.422 0.0007 -0.0003 0.0006
C10 -3.116 -1.404 1.340 0.0009 0.0001 0.0012
N11 -5.028 -0.546 -0.401 0.0009 -0.0089 -0.0007
C12 -4.877 -1.830 -2.817 -0.0036 -0.0657 0.0132
C13 -4.961 2.177 -0.722 -0.0006 0.0011 -0.0023
H14 1.968 -3.119 7.794 0.0000 0.0000 0.0002
H15 3.624 -0.537 6.448 0.0001 0.0003 0.0000
H16 4.272 -3.680 5.433 0.0000 0.0002 0.0000
H17 5.020 -2.649 1.332 -0.0001 0.0001 -0.0001
H18 4.812 0.470 2.457 0.0000 -0.0001 0.0000
H19 3.150 -1.124 -2.828 -0.0001 -0.0001 -0.0001
H20 6.089 0.260 -2.092 -0.0003 -0.0001 0.0001
H21 0.301 2.256 -4.612 -0.0001 0.0000 0.0000
H22 1.310 5.449 -4.203 0.0001 -0.0003 0.0000
H23 3.297 3.180 -5.711 0.0000 -0.0001 -0.0001
H24 -3.374 -3.429 1.649 -0.0003 0.0003 -0.0005
H25 -3.406 -0.448 3.146 0.0000 0.0002 -0.0003
H26 -4.994 -4.477 -2.430 0.0039 0.0853 -0.0131
H27 -6.480 -1.275 -3.981 -0.0010 -0.0050 0.0008
H28 -3.128 -1.400 -3.847 0.0004 -0.0067 0.0016
H29 -5.153 3.092 1.113 0.0001 -0.0008 -0.0003
H30 -6.542 2.759 -1.905 0.0000 0.0002 0.0000
H31 -3.202 2.843 -1.598 -0.0001 0.0000 0.0003

CC(=O)O/N=C\C1CCC1

atom x y z Fx Fy Fz
C1 0.641 -7.012 -1.219 0.0004 -0.0004 0.0004
C2 -0.883 -4.878 -2.284 -0.0002 -0.0005 -0.0001
O3 -2.556 -5.092 -3.791 0.0001 0.0003 0.0001
O4 -0.330 -2.476 -1.484 -0.0004 0.0004 -0.0002
N5 1.646 -2.368 0.319 0.0002 -0.0008 0.0000
C6 2.031 -0.067 0.930 0.0005 0.0010 0.0003
C7 0.646 2.185 -0.021 0.0004 0.0004 0.0011
C8 -2.135 2.566 0.836 0.0498 0.0225 0.0439
C9 -1.584 5.428 0.978 0.0009 -0.0001 0.0011
C10 1.260 4.790 1.135 0.0003 0.0002 -0.0002
H11 0.456 -7.080 0.826 0.0000 0.0002 -0.0004
H12 -0.048 -8.746 -2.067 0.0000 0.0002 0.0000
H13 2.635 -6.744 -1.633 -0.0002 0.0000 0.0001
H14 3.520 0.159 2.322 -0.0003 -0.0002 -0.0002
H15 0.736 2.237 -2.078 -0.0002 -0.0001 0.0000
H16 -3.482 1.951 -0.334 -0.0522 -0.0236 -0.0463
H17 -2.437 1.764 2.707 0.0009 0.0004 0.0011
H18 -2.414 6.489 2.529 0.0002 0.0000 -0.0003
H19 -2.037 6.360 -0.798 -0.0003 -0.0001 -0.0002
H20 2.591 5.996 0.137 0.0001 0.0002 0.0000
H21 1.864 4.590 3.095 -0.0001 0.0000 -0.0002

OC[C@@H]1CC[C@H]1C(F)(F)F

atom x y z Fx Fy Fz
O1 0.844 0.531 4.438 -0.0007 -0.0003 0.0001
C2 -0.273 -1.578 3.201 -0.0002 0.0005 0.0002
C3 0.187 -1.317 0.403 0.0023 0.0030 0.0028
C4 2.910 -0.874 -0.557 0.0359 0.0325 0.0462
C5 1.839 1.009 -2.516 0.0015 0.0014 0.0027
C6 -0.565 1.195 -0.882 0.0006 -0.0001 0.0003
C7 -3.065 1.302 -2.190 -0.0006 0.0004 0.0001
F8 -4.985 1.111 -0.540 0.0002 -0.0002 -0.0001
F9 -3.362 -0.573 -3.871 0.0000 0.0000 -0.0001
F10 -3.378 3.476 -3.451 0.0001 -0.0002 0.0000
H11 0.458 0.430 6.202 -0.0002 0.0000 0.0003
H12 0.566 -3.343 3.874 0.0002 -0.0002 0.0001
H13 -2.307 -1.640 3.567 0.0001 0.0000 -0.0001
H14 -0.682 -2.905 -0.581 0.0005 -0.0007 -0.0005
H15 3.936 -2.504 -1.267 0.0024 0.0013 0.0024
H16 4.255 0.277 1.160 -0.0424 -0.0366 -0.0539
H17 2.875 2.748 -2.849 -0.0001 0.0002 -0.0003
H18 1.441 0.090 -4.312 0.0003 -0.0007 -0.0002
H19 -0.468 2.754 0.456 -0.0001 -0.0002 -0.0002